## Conformers of C[C@@H](O)[C@@]1(F)C[C@H]1S (computed, gas phase, atoms numbered as in the SMILES, hydrogens last, ±0.1 kcal/mol)

conformer  shape                                                    energy above the lowest (kcal/mol)
1          C1-C2-O3-H13 63°; C1-C2-C4-F5 -60°; C6-C7-S8-H17 132°    0.00
2          C1-C2-O3-H13 61°; C1-C2-C4-F5 66°; C6-C7-S8-H17 153°     0.75
3          C1-C2-O3-H13 -168°; C1-C2-C4-F5 -49°; C6-C7-S8-H17 163°  1.20
4          C1-C2-O3-H13 -46°; C1-C2-C4-F5 -53°; C6-C7-S8-H17 132°   1.53
5          C1-C2-O3-H13 -169°; C1-C2-C4-F5 -52°; C6-C7-S8-H17 -57°  1.57